Computed heats of reaction (gas phase, 298.15 K, machine-learned potential, ±0.7 kcal/mol)

| reaction | type | heat of reaction (kcal/mol) |
| --- | --- | --- |
| CCC(=O)c1cccc(NC(C)=O)c1 + methane (C) -> ethane (CC) + CCC(=O)c1cccc(NC=O)c1 | exchange of groups with methane | 8.7 |
| CCC(=O)c1cccc(NC(C)=O)c1 + chlorine (ClCl) -> CCC(=O)c1cccc(NC(C)=O)c1Cl + hydrogen chloride (Cl) | chlorination of the aromatic ring | -24.6 |
| OB(O)c1ccon1 + nitric acid (O[N+](=O)[O-]) -> O=[N+]([O-])c1cc(B(O)O)no1 + water (O) | nitration of the aromatic ring with nitric acid | -20.4 |
| OB(O)c1ccon1 + nitric acid (O[N+](=O)[O-]) -> O=[N+]([O-])c1conc1B(O)O + water (O) | nitration of the aromatic ring with nitric acid | -23.7 |
| Nc1coc(Cl)n1 + chlorine (ClCl) -> Nc1nc(Cl)oc1Cl + hydrogen chloride (Cl) | chlorination of the aromatic ring | -25.4 |
| Nc1coc(Cl)n1 + nitric acid (O[N+](=O)[O-]) -> Nc1nc(Cl)oc1[N+](=O)[O-] + water (O) | nitration of the aromatic ring with nitric acid | -29.3 |
| CN(C=CF)CCCl + chlorine (ClCl) -> CN(C=CF)CC(Cl)Cl + hydrogen chloride (Cl) | chlorination of a saturated carbon | -27.3 |
| CN(C=CF)CCCl + water (O) -> CN(CCCl)C(O)CF | addition of water to the C=C bond | -12.8 |